Effects of one substituent (calculated, isolated molecules)

Length of the C-C bond:

substituent,molecule,length of the C-C bond (Å)
fluoro,CP(C)(=O)c1cccc(CF)c1,1.502
H,Cc1cccc(P(C)(C)=O)c1,1.502
benzyl,CP(C)(=O)c1cccc(CCc2ccccc2)c1,1.502
cyclopropyl,CP(C)(=O)c1cccc(CC2CC2)c1,1.504
hydroxy,CP(C)(=O)c1cccc(CO)c1,1.507
carboxy,CP(C)(=O)c1cccc(CC(=O)O)c1,1.512
ethynyl,C#CCc1cccc(P(C)(C)=O)c1,1.515

Length of the C:C bond:

substituent,molecule,length of the C:C bond (Å)
trifluoromethyl,N#Cc1nc(C(F)(F)F)co1,1.352
H,N#Cc1ncco1,1.352
hydroxymethyl,N#Cc1nc(CO)co1,1.353
fluoro,N#Cc1nc(F)co1,1.353
nitro,N#Cc1nc([N+](=O)[O-])co1,1.354
bromo,N#Cc1nc(Br)co1,1.354
aminomethyl,N#Cc1nc(CN)co1,1.354
methyl,Cc1coc(C#N)n1,1.354
isopropyl,CC(C)c1coc(C#N)n1,1.354
chloro,N#Cc1nc(Cl)co1,1.355
ethyl,CCc1coc(C#N)n1,1.355
tert-butyl,CC(C)(C)c1coc(C#N)n1,1.356
hydroxy,N#Cc1nc(O)co1,1.357
cyclopropyl,N#Cc1nc(C2CC2)co1,1.357
cyano,N#Cc1coc(C#N)n1,1.357
acetyl,CC(=O)c1coc(C#N)n1,1.358
vinyl,C=Cc1coc(C#N)n1,1.359
formyl,N#Cc1nc(C=O)co1,1.359
acetoxy,CC(=O)Oc1coc(C#N)n1,1.359
phenyl,N#Cc1nc(-c2ccccc2)co1,1.360

Length of the N:O bond:

substituent,molecule,length of the N:O bond (Å)
carboxy,O=C(O)c1cc(F)no1,1.384
acetyl,CC(=O)c1cc(F)no1,1.385
ethynyl,C#Cc1cc(F)no1,1.387
carbamoyl,NC(=O)c1cc(F)no1,1.389
H,Fc1ccon1,1.390
vinyl,C=Cc1cc(F)no1,1.392
aminomethyl,NCc1cc(F)no1,1.394
ethyl,CCc1cc(F)no1,1.394
tert-butyl,CC(C)(C)c1cc(F)no1,1.395
isopropyl,CC(C)c1cc(F)no1,1.395
benzyl,Fc1cc(Cc2ccccc2)on1,1.396
cyclopropyl,Fc1cc(C2CC2)on1,1.396
bromo,Fc1cc(Br)on1,1.399
mercapto,Fc1cc(S)on1,1.402
acetoxy,CC(=O)Oc1cc(F)no1,1.402
methylthio,CSc1cc(F)no1,1.403
acetamido,CC(=O)Nc1cc(F)no1,1.405
fluoro,Fc1cc(F)on1,1.407
methoxy,COc1cc(F)no1,1.408
dimethylamino,CN(C)c1cc(F)no1,1.412